# Conformers (calculated, isolated molecules, atoms numbered as in the SMILES, hydrogens last, machine-learned potential, ±0.1 kcal/mol)

## O=C(/C=C/[C@H](O)Oc1ccccc1)C1CC1

conformer,shape,ΔE (kcal/mol)
1,O1-C2-C3-C4 4°; C3-C4-C5-O6 -12°; C4-C5-O6-H20 -61°; C4-C5-O7-C8 -161°; C5-O7-C8-C9 -12°,0.00
2,O1-C2-C3-C4 172°; C3-C4-C5-O6 124°; C4-C5-O6-H20 -57°; C4-C5-O7-C8 -160°; C5-O7-C8-C9 162°,0.14
3,O1-C2-C3-C4 -2°; C3-C4-C5-O6 -111°; C4-C5-O6-H20 -57°; C4-C5-O7-C8 -162°; C5-O7-C8-C9 -15°,0.52
4,O1-C2-C3-C4 0°; C3-C4-C5-O6 126°; C4-C5-O6-H20 -53°; C4-C5-O7-C8 -163°; C5-O7-C8-C9 -13°,1.05
5,O1-C2-C3-C4 7°; C3-C4-C5-O6 -14°; C4-C5-O6-H20 174°; C4-C5-O7-C8 49°; C5-O7-C8-C9 -151°,1.46

## carbamoylcyclobutane (NC(=O)C1CCC1)

conformer,shape,ΔE (kcal/mol)
1,H8-N1-C2-O3 -178°; N1-C2-C4-C5 129°,0.00
2,H8-N1-C2-O3 5°; N1-C2-C4-C5 114°,0.05
3,H8-N1-C2-O3 179°; N1-C2-C4-C5 132°,0.90
4,H8-N1-C2-O3 -1°; N1-C2-C4-C5 -54°,1.98
5,H8-N1-C2-O3 169°; N1-C2-C4-C5 8°,2.52

## C=C[C@H](C#N)N/C=C\c1ccc(Cl)cc1

conformer,shape,ΔE (kcal/mol)
1,C1-C2-C3-C4 4°; C2-C3-N6-C7 -170°; C3-N6-C7-C8 -152°; C7-C8-C9-C10 -36°,0.00
2,C1-C2-C3-C4 2°; C2-C3-N6-C7 -167°; C3-N6-C7-C8 -138°; C7-C8-C9-C10 51°,0.28
3,C1-C2-C3-C4 1°; C2-C3-N6-C7 67°; C3-N6-C7-C8 153°; C7-C8-C9-C10 -146°,0.36
4,C1-C2-C3-C4 138°; C2-C3-N6-C7 -170°; C3-N6-C7-C8 -151°; C7-C8-C9-C10 144°,1.15
5,C1-C2-C3-C4 138°; C2-C3-N6-C7 74°; C3-N6-C7-C8 155°; C7-C8-C9-C10 -145°,1.59

## CC#CCC(=O)[C@H](N)O

conformer,shape,ΔE (kcal/mol)
1,C3-C4-C5-O6 125°; C4-C5-C7-N8 -62°; C5-C7-N8-H16 170°; C5-C7-O9-H18 9°; hydrogen bond O9-H···O6 2.01 Å,0.00
2,C3-C4-C5-O6 120°; C4-C5-C7-N8 -63°; C5-C7-N8-H16 171°; C5-C7-O9-H18 10°; hydrogen bond O9-H···O6 2.01 Å,0.00
3,C3-C4-C5-O6 117°; C4-C5-C7-N8 -66°; C5-C7-N8-H16 -71°; C5-C7-O9-H18 12°; hydrogen bond O9-H···O6 2.02 Å,0.01
4,C3-C4-C5-O6 10°; C4-C5-C7-N8 -52°; C5-C7-N8-H16 171°; C5-C7-O9-H18 -2°; hydrogen bond O9-H···O6 1.98 Å,0.52
5,C3-C4-C5-O6 -87°; C4-C5-C7-N8 -42°; C5-C7-N8-H16 176°; C5-C7-O9-H18 -9°; hydrogen bond O9-H···O6 2.01 Å,1.24